## Calculated proton affinities (gas phase, 298.15 K, ±0.5 kcal/mol)

### OB(O)C1CCCCC1 (dihydroxyborylcyclohexane)

| ion formed | atom | proton affinity (kcal/mol) |
| --- | --- | --- |
| OB([OH2+])C1CCCCC1 | O | 185.5 |

### CS(=O)CCCC#N

| ion formed | atom | proton affinity (kcal/mol) |
| --- | --- | --- |
| CS(=[OH+])CCCC#N | O | 215.3 |
| CS(=O)CCCC#[NH+] | N | 196.1 |

### N#CCC=CC=O

| ion formed | atom | proton affinity (kcal/mol) |
| --- | --- | --- |
| [NH+]#CCC=CC=O | N | 190.8 |
| N#CCC=CC=[OH+] | O | 190.3 |

### C#CC1COC(=O)C1S

| ion formed | atom | proton affinity (kcal/mol) |
| --- | --- | --- |
| C#CC1COC(=[OH+])C1S | O | 194.5 |
| C#CC1COC(=O)C1[SH2+] | S | 187.4 |

### O=CN1CCC(F)C1

| ion formed | atom | proton affinity (kcal/mol) |
| --- | --- | --- |
| [OH+]=CN1CCC(F)C1 | O | 212.7 |

### COCSCF

| ion formed | atom | proton affinity (kcal/mol) |
| --- | --- | --- |
| C[OH+]CSCF | O | 193.4 |
| COC[SH+]CF | S | 189.3 |

### Fc1nsnc1F

| ion formed | atom | proton affinity (kcal/mol) |
| --- | --- | --- |
| Fc1ns[nH+]c1F | N | 180.9 |

### C=CCC(=O)OOC

| ion formed | atom | proton affinity (kcal/mol) |
| --- | --- | --- |
| C=CCC(=[OH+])OOC | O | 198.7 |